## Electron affinities of radicals, calculated (isolated molecules, 298.15 K, from a machine-learned potential, ±0.4 kcal/mol)

radical: anion, electron affinity (kcal/mol)
CC(Cl)CC([NH])=O: CC(Cl)CC([NH-])=O, 73.7